Bonds broken and formed (computed, gas phase, 298.15 K, bond dissociation enthalpies in kcal/mol, ±0.7 kcal/mol)

N#CC1(C(F)(F)F)CN(C=NO)C(S)(C(=O)O)C1 + chloromethane (CCl) → methane (C) + N#CC1(C(F)(F)F)CN(C=NO)C(S)(C(=O)O)C1Cl: ΔH 2.0 kcal/mol
  broken: H-C in N#CC1(C(F)(F)F)CN(C=NO)C(S)(C(=O)O)C1 99.0, C-Cl in chloromethane (CCl) 83.6
  formed: H-C in methane (C) 104.7, C-Cl in N#CC1(C(F)(F)F)CN(C=NO)C(S)(C(=O)O)C1Cl 75.9